**Enthalpies of isomers (computed, isolated molecules, 298.15 K)**

**C9H13F3O (±0.2 kcal/mol)**

isomer: enthalpy above the lowest of these (kcal/mol)
- CC(C)C/C=C/C(=O)CC(F)(F)F: 0.0
- CC(C)C/C=C\C(=O)CC(F)(F)F: 2.2

**C22H26O2 (±1 kcal/mol)**

- O[C@H](c1cccc(Oc2ccccc2)c1)[C@@H]1CC[C@H]2CCC[C@@H]2C1: 0.0
- Cc1ccc(C#CC2(O[C@H]3CC[C@@H]4CCC[C@@H]4C3)CC2)c(C=O)c1: 58.9